Calculated reaction thermochemistry (isolated molecules, 298.15 K, ±0.03 eV)

reaction: type; heat of reaction (eV); ΔG (eV)
O=CC1CC(C(F)(F)F)CCC1=O + NO (hydroxylamine) = O=CC1CC(C(F)(F)F)CCC1=NO + O (water): oxime formation; -0.540; -0.463
O=CC1=CC2CCC1C2 + C#N (hydrogen cyanide) = N#CC(O)C1=CC2CCC1C2: addition of hydrogen cyanide to the carbonyl group; -0.421; 0.050